Calculated isomers (gas phase, 298.15 K, machine-learned potential, ±1 kJ/mol)

C8H6F3NO3

isomer	ΔH relative to the lowest isomer listed (kJ/mol)
O=C(COC(F)(F)F)/N=C\c1ccco1	3.8
O=C(COC(F)(F)F)/N=C/c1ccco1	0.0

C7H9NO2S

isomer	ΔH relative to the lowest isomer listed (kJ/mol)
CS(=O)(=O)[C@H]1C[C@H]1/C=C/C#N	5.2
CS(=O)(=O)[C@H]1C[C@@H]1/C=C/C#N	1.1
CS(=O)(=O)[C@H]1C[C@@H]1/C=C\C#N	0.6
CS(=O)(=O)[C@H]1C[C@H]1/C=C\C#N	0.0